# Bond lengths and angles of CCCC(=S)C(C)=O (calculated, gas phase, atoms numbered as in the SMILES, hydrogens last)

bond,length (Å)
C1-C2,1.521
C2-C3,1.534
C3-C4,1.496
C4=S5,1.623
C4-C6,1.521
C6-C7,1.501
C6=O8,1.214
C1-H9,1.089
C1-H10,1.090
C1-H11,1.090
C2-H12,1.091
C2-H13,1.092
C3-H14,1.090
C3-H15,1.089
C7-H16,1.088
C7-H17,1.088
C7-H18,1.085

angle,value (degrees)
C1-C2-C3,111.3
C2-C3-C4,110.8
C3-C4-S5,123.5
C3-C4-C6,115.4
S5-C4-C6,121.1
C4-C6-C7,119.5
C4-C6-O8,118.4
C7-C6-O8,122.1